Calculated positions (Å), molecules relaxed and distorted. Atoms in the order of the SMILES, hydrogens last

CS(=O)(=O)/C=C/C=C/C=C\CF:

Relaxed:
Positions:
C1 2.004 -1.113 -3.913
S2 0.672 -0.005 -3.574
O3 -0.541 -0.769 -3.549
O4 0.807 1.117 -4.455
C5 1.007 0.553 -1.949
C6 0.199 0.208 -0.937
C7 0.367 0.676 0.420
C8 -0.464 0.312 1.417
C9 -0.297 0.770 2.780
C10 -1.095 0.481 3.820
C11 -2.326 -0.356 3.780
F12 -2.242 -1.337 4.763
H13 1.860 -1.447 -4.938
H14 1.954 -1.952 -3.226
H15 2.945 -0.577 -3.822
H16 1.852 1.221 -1.848
H17 -0.634 -0.452 -1.153
H18 1.194 1.346 0.627
H19 -1.287 -0.352 1.181
H20 0.558 1.411 2.960
H21 -0.851 0.887 4.794
H22 -2.468 -0.859 2.827
H23 -3.211 0.242 4.002

1.065 eV higher:
Positions:
C1 2.004 -1.113 -3.913
S2 0.672 -0.005 -3.574
O3 -0.541 -0.769 -3.549
O4 0.807 1.117 -4.455
C5 1.007 0.553 -1.949
C6 0.199 0.208 -0.937
C7 0.367 0.676 0.420
C8 -0.464 0.312 1.417
C9 -0.297 0.770 2.780
C10 -1.095 0.481 3.820
C11 -2.297 -0.256 3.970
F12 -2.242 -1.337 4.763
H13 1.860 -1.447 -4.938
H14 1.954 -1.952 -3.226
H15 2.945 -0.577 -3.822
H16 1.852 1.221 -1.848
H17 -0.634 -0.452 -1.153
H18 1.194 1.346 0.627
H19 -1.287 -0.352 1.181
H20 0.558 1.411 2.960
H21 -0.851 0.887 4.794
H22 -2.468 -0.859 2.827
H23 -3.211 0.242 4.002

C=C/C=C\C(=O)C1CC1:

5.814 eV higher:
Positions:
C1 -3.321 -0.362 -2.105
C2 -2.122 -0.059 -1.427
C3 -1.872 -0.622 -0.287
C4 -0.642 -0.664 0.675
C5 0.341 0.221 0.315
O6 0.567 0.809 -0.857
C7 1.448 -0.081 1.185
C8 2.979 0.052 0.611
C9 2.307 1.409 1.354
H10 -3.456 -0.029 -3.159
H11 -4.193 -0.948 -1.695
H12 -1.331 0.311 -1.944
H13 -2.812 -1.379 0.246
H14 -0.602 -1.147 1.599
H15 1.216 -0.574 2.160
H16 2.973 0.079 -0.322
H17 3.683 -0.384 1.219
H18 2.735 1.582 2.373
H19 2.085 2.107 0.821

Relaxed:
Positions:
C1 -3.294 -0.399 -2.186
C2 -2.137 -0.193 -1.539
C3 -1.910 -0.757 -0.222
C4 -0.808 -0.644 0.545
C5 0.425 0.102 0.202
O6 0.561 0.742 -0.828
C7 1.519 0.038 1.205
C8 2.933 0.111 0.672
C9 2.359 1.290 1.368
H10 -3.471 0.015 -3.167
H11 -4.086 -0.988 -1.742
H12 -1.347 0.395 -1.979
H13 -2.732 -1.343 0.178
H14 -0.805 -1.140 1.507
H15 1.347 -0.563 2.086
H16 3.014 0.167 -0.402
H17 3.677 -0.481 1.182
H18 2.699 1.520 2.365
H19 2.059 2.125 0.755